## Bond strengths, computed (gas phase, 298.15 K, from a machine-learned potential, ±0.5 kcal/mol)

### ONc1nccs1

bond	radicals formed	bond dissociation enthalpy (kcal/mol)
N-O	[OH] (hydroxyl radical) + [NH]c1nccs1	45.9
O-H	[O]Nc1nccs1 + [H] (hydrogen atom)	73.0
N-H	O[N]c1nccs1 + [H] (hydrogen atom)	74.6
C-N	[NH]O + [c]1nccs1	85.1
C-H	ONc1n[c]cs1 + [H] (hydrogen atom)	114.5
C-H	ONc1nc[c]s1 + [H] (hydrogen atom)	118.8

### CC1CCC(N)C(S)O1

bond	radicals formed	bond dissociation enthalpy (kcal/mol)
C-S	CC1CCC(N)[CH]O1 + [SH] (sulfanyl radical)	73.4
C-N	CC1CC[CH]C(S)O1 + [NH2] (amino radical)	86.5
S-H	CC1CCC(N)C([S])O1 + [H] (hydrogen atom)	87.3
C-C	[CH3] (methyl radical) + NC1CC[CH]OC1S	89.6
C-H	CC1CC[C](N)C(S)O1 + [H] (hydrogen atom)	91.8
C-H	CC1CCC(N)[C](S)O1 + [H] (hydrogen atom)	93.0
C-H	C[C]1CCC(N)C(S)O1 + [H] (hydrogen atom)	95.7
C-H	CC1C[CH]C(N)C(S)O1 + [H] (hydrogen atom)	99.6
C-H	CC1[CH]CC(N)C(S)O1 + [H] (hydrogen atom)	100.8
N-H	CC1CCC([NH])C(S)O1 + [H] (hydrogen atom)	101.8
C-H	[CH2]C1CCC(N)C(S)O1 + [H] (hydrogen atom)	103.5

### CSCC=NCC(C)=O

bond	radicals formed	bond dissociation enthalpy (kcal/mol)
C-S	C[S] + [CH2]C=NCC(C)=O	62.7
C-N	CSCC=[N] + [CH2]C(C)=O	69.2
C-C	[CH2]N=CCSC + C[C]=O (acetyl radical)	71.0
C-S	[CH3] (methyl radical) + CC(=O)CN=CC[S]	75.3
C-H	CSCC=N[CH]C(C)=O + [H] (hydrogen atom)	81.4
C-H	CS[CH]C=NCC(C)=O + [H] (hydrogen atom)	83.8
C-C	[CH2]SC + [CH]=NCC(C)=O	84.4
C-C	CSCC=NC[C]=O + [CH3] (methyl radical)	84.9
C-H	[CH2]SCC=NCC(C)=O + [H] (hydrogen atom)	94.4
C-H	[CH2]C(=O)CN=CCSC + [H] (hydrogen atom)	95.8
C-H	CSC[C]=NCC(C)=O + [H] (hydrogen atom)	98.5